Computed conformers of CC(=O)CNCBr (gas phase, atoms numbered as in the SMILES, hydrogens last, from a machine-learned potential, ±0.004 eV):

| conformer | shape | energy above the lowest (eV) |
| --- | --- | --- |
| 1 | C1-C2-C4-N5 -167°; C2-C4-N5-C6 -163°; C4-N5-C6-Br7 62° | 0.000 |
| 2 | C1-C2-C4-N5 164°; C2-C4-N5-C6 -108°; C4-N5-C6-Br7 57°; hydrogen bond N5-H···O3 2.19 Å | 0.034 |
| 3 | C1-C2-C4-N5 176°; C2-C4-N5-C6 69°; C4-N5-C6-Br7 62° | 0.085 |
| 4 | C1-C2-C4-N5 -26°; C2-C4-N5-C6 -169°; C4-N5-C6-Br7 -63° | 0.149 |
| 5 | C1-C2-C4-N5 69°; C2-C4-N5-C6 76°; C4-N5-C6-Br7 66° | 0.153 |